## Computed electron affinities of radicals (isolated molecules, 298.15 K, from a machine-learned potential, ±0.03 eV)

radical: anion, electron affinity (eV)
- [CH2]C(=O)NCNC(=O)c1cccc(CO)c1: [CH2-]C(=O)NCNC(=O)c1cccc(CO)c1, 2.228
- CC(=O)NCNC(=O)c1cccc(C[O])c1: CC(=O)NCNC(=O)c1cccc(C[O-])c1, 2.517
- CC(=O)[N]CNC(=O)c1cccc(CO)c1: CC(=O)[N-]CNC(=O)c1cccc(CO)c1, 3.393
- CC(=O)NC[N]C(=O)c1cccc(CO)c1: CC(=O)NC[N-]C(=O)c1cccc(CO)c1, 3.521